Computed isomers (isolated molecules, 298.15 K)

C6H9NSi (±0.18 kcal/mol)

isomer,relative enthalpy (kcal/mol)
N#C/C=C(/[SiH3])C1CC1,0.0
N#C/C=C(\[SiH3])C1CC1,0.1

C4H8F2N2OS (±0.5 kcal/mol)

isomer,relative enthalpy (kcal/mol)
N[C@H](C(=O)NCS)C(F)F,0.0
OCCNC(=S)NC(F)F,8.0

CH2N2O4 (±0.3 kcal/mol)

isomer,relative enthalpy (kcal/mol)
O=C(O)N[N+](=O)[O-],0.0
O=[N+]([O-])C[N+](=O)[O-],75.5

C12H17NO (±0.2 kcal/mol)

isomer,relative enthalpy (kcal/mol)
CN(/C=C/C1CCC1)Cc1ccco1,0.0
CN(/C=C\C1CCC1)Cc1ccco1,3.8

C12H17N (±0.2 kcal/mol)

isomer,relative enthalpy (kcal/mol)
N[C@H]1CCC[C@@H]1Cc1ccccc1,0.0
N[C@H]1CCC[C@H]1Cc1ccccc1,0.6

C12H14O (±0.6 kcal/mol)

isomer,relative enthalpy (kcal/mol)
C=C(C)/C=C(\O)Cc1ccccc1,0.0
C/C(=C/C1CC1)Oc1ccccc1,19.4